# Isomers (calculated, gas phase, 298.15 K)

## C5H7F2NO (±0.008 eV)

{"isomer": "N/C=C\\C(=O)CC(F)F", "delta_h_relative_to_the_lowest_isomer_listed_ev": 0.000}
{"isomer": "N/C=C/C(=O)CC(F)F", "delta_h_relative_to_the_lowest_isomer_listed_ev": 0.224}

## C12H10N2O (±0.03 eV)

{"isomer": "O=C(Nc1cccnc1)c1ccccc1", "delta_h_relative_to_the_lowest_isomer_listed_ev": 0.000}
{"isomer": "OCc1cccc2ccc3cn[nH]c3c12", "delta_h_relative_to_the_lowest_isomer_listed_ev": 0.292}
{"isomer": "O=C(Cc1ccccn1)c1cccnc1", "delta_h_relative_to_the_lowest_isomer_listed_ev": 0.557}
{"isomer": "O=C(Cc1cnccn1)c1ccccc1", "delta_h_relative_to_the_lowest_isomer_listed_ev": 0.642}
{"isomer": "O=C(Cc1ccnnc1)c1ccccc1", "delta_h_relative_to_the_lowest_isomer_listed_ev": 1.485}
{"isomer": "O=C(Cc1ccccc1)c1ccnnc1", "delta_h_relative_to_the_lowest_isomer_listed_ev": 1.569}
{"isomer": "c1cc(Oc2ccc3c(c2)CC3)ncn1", "delta_h_relative_to_the_lowest_isomer_listed_ev": 1.668}
{"isomer": "CNc1cnc(C#Cc2ccccc2)o1", "delta_h_relative_to_the_lowest_isomer_listed_ev": 2.481}